Conformers of OCC[C@@H]1O[C@@H]1Cl, computed (isolated molecules, atoms numbered as in the SMILES, hydrogens last, ±0.004 eV)

conformer,shape,ΔE (eV)
1,H8-O1-C2-C3 174°; O1-C2-C3-C4 -63°; C2-C3-C4-O5 -75°,0.000
2,H8-O1-C2-C3 -45°; O1-C2-C3-C4 73°; C2-C3-C4-O5 -63°; hydrogen bond O1-H···O5 2.12 Å,0.007
3,H8-O1-C2-C3 -49°; O1-C2-C3-C4 -54°; C2-C3-C4-O5 166°,0.010
4,H8-O1-C2-C3 -177°; O1-C2-C3-C4 60°; C2-C3-C4-O5 157°,0.013
5,H8-O1-C2-C3 91°; O1-C2-C3-C4 -59°; C2-C3-C4-O5 -62°,0.036